Calculated proton affinities (isolated molecules, 298.15 K, from a machine-learned potential, ±0.5 kcal/mol):

COC(=O)C(N)Cc1ccccc1

ion formed,atom,proton affinity (kcal/mol)
COC(=O)C([NH3+])Cc1ccccc1,N,224.8

C=CC1CCN(OC)CC1

ion formed,atom,proton affinity (kcal/mol)
C=CC1CC[NH+](OC)CC1,N,223.9
C=CC1CCN([OH+]C)CC1,O,194.8

CC(N)(O)C1CCC1

ion formed,atom,proton affinity (kcal/mol)
CC([NH3+])(O)C1CCC1,N,220.5

COP(=O)(OC)OC1CCCCC1

ion formed,atom,proton affinity (kcal/mol)
COP(=[OH+])(OC)OC1CCCCC1,O,215.3
COP(=O)(OC)[OH+]C1CCCCC1,O,191.8
COP(=O)(OC1CCCCC1)[OH+]C,O,187.1

CC(C)CN=CCS(C)(=O)=O

ion formed,atom,proton affinity (kcal/mol)
CC(C)C[NH+]=CCS(C)(=O)=O,N,223.6